## Reaction energies, calculated (gas phase, 298.15 K, machine-learned potential, ±3 kJ/mol)

reaction: type, reaction enthalpy (kJ/mol), ΔG (kJ/mol), log10 K
C=CC1CC=CCC1c1ccc(C(F)(F)F)cc1 -> C=CC=Cc1ccc(C(F)(F)F)cc1 + 1,3-butadiene (C=CC=C): reverse of the Diels-Alder reaction with 1,3-butadiene, 138, 75, -13.1
CSCC(Br)C(Br)C(=O)CCO -> CSCC=CC(=O)CCO + bromine (BrBr): reverse of the addition of bromine to the C=C bond, 102, 51, -8.9
CC(C)(C)COCC(O)O -> CC(C)(C)COCC=O + water (O): reverse of the hydration of the carbonyl group, 39, -14, 2.4
ethane (CC) + CCC1CN([N+](=O)[O-])CCO1 -> CC(C)C1CN([N+](=O)[O-])CCO1 + methane (C): reverse of the exchange of groups with methane, -15, -11, 1.9
Cc1cc(C2CC2)n[nH]1 + toluene (Cc1ccccc1) -> c1ccc(Cc2cc(C3CC3)n[nH]2)cc1 + methane (C): reverse of the exchange of groups with methane, -12, 4, -0.6
O=[N+]([O-])c1ccc(C=Cc2cccs2)cc1 + hydrogen bromide (Br) -> O=[N+]([O-])c1ccc(C(Br)Cc2cccs2)cc1: reverse of the loss of hydrogen bromide, -44, 3, -0.5